# Bond dissociation enthalpy by substituent (calculated, gas phase, 298.15 K, ±2 kJ/mol)

substituent: molecule; product; bond dissociation enthalpy (kJ/mol)
carbamoyl: CC(C)CCCCCC(N)=O; CC(C)C[CH]CCCC(N)=O + [H]; 412
acetoxy: CC(=O)OCCCCCC(C)C; CC(=O)OCCC[CH]CC(C)C + [H]; 409
amino: CC(C)CCCCCN; CC(C)C[CH]CCCN + [H]; 412
H: CCCCCC(C)C; CCC[CH]CC(C)C + [H]; 413
chloro: CC(C)CCCCCCl; CC(C)C[CH]CCCCl + [H]; 411
methoxycarbonyl: COC(=O)CCCCCC(C)C; COC(=O)CCC[CH]CC(C)C + [H]; 411
hydroxy: CC(C)CCCCCO; CC(C)C[CH]CCCO + [H]; 412
nitro: CC(C)CCCCC[N+](=O)[O-]; CC(C)C[CH]CCC[N+](=O)[O-] + [H]; 411
acetyl: CC(=O)CCCCCC(C)C; CC(=O)CCC[CH]CC(C)C + [H]; 412
cyclopropyl: CC(C)CCCCCC1CC1; CC(C)C[CH]CCCC1CC1 + [H]; 413
ethynyl: C#CCCCCCC(C)C; C#CCCC[CH]CC(C)C + [H]; 413
methylsulfonyl: CC(C)CCCCCS(C)(=O)=O; CC(C)C[CH]CCCS(C)(=O)=O + [H]; 411